## Interaction energies of CC[C@@H](C)[SiH3] and chlorobenzene, Clc1ccccc1, Si···C, computed (isolated molecules, molecules kept rigid in the shapes that they have in contact, zero with the same shapes far apart, ±0.4 kJ/mol)

| distance (Å) | interaction energy (kJ/mol) |
| --- | --- |
| 3.36 | -9 |
| 3.56 | -17 |
| 3.76 | -19 |
| 3.96 | -18 |
| 4.16 | -16 |
| 4.46 | -12 |
| 4.76 | -9 |
| 5.26 | -5 |
| 5.76 | -3 |
| 6.76 | -1 |
| 7.76 | -1 |
| 9.76 | 0 |